# Bonds broken and formed (calculated, gas phase, 298.15 K, bond dissociation enthalpies in kcal/mol, ±0.5 kcal/mol)

C=CNC(C=C)[Si](C)(C)C + ammonia (N) -> C[Si](C)(C)N + C=CCNC=C
Broken: Si-C in C=CNC(C=C)[Si](C)(C)C 66.5, N-H in ammonia (N) 107.2
Formed: Si-N in C[Si](C)(C)N 109.6, C-H in C=CCNC=C 77.7
ΔH = 173.7 - 187.3 = -13.6 kcal/mol